Calculated conformers (isolated molecules, atoms numbered as in the SMILES, hydrogens last, machine-learned potential, ±0.1 kcal/mol)

**C/N=C\S**

| conformer | shape | relative energy (kcal/mol) |
| --- | --- | --- |
| 1 | N2-C3-S4-H9 -179° | 0.00 |
| 2 | N2-C3-S4-H9 -2° | 0.76 |

**COCOC(=O)[C@@H](N)[N+](=O)[O-]**

| conformer | shape | relative energy (kcal/mol) |
| --- | --- | --- |
| 1 | C1-O2-C3-O4 -66°; O2-C3-O4-C5 -77°; C3-O4-C5-O6 -8°; O4-C5-C7-N8 139°; C5-C7-N8-H18 170° | 0.00 |
| 2 | C1-O2-C3-O4 72°; O2-C3-O4-C5 -152°; C3-O4-C5-O6 -7°; O4-C5-C7-N8 137°; C5-C7-N8-H18 171° | 0.46 |
| 3 | C1-O2-C3-O4 72°; O2-C3-O4-C5 -175°; C3-O4-C5-O6 -5°; O4-C5-C7-N8 135°; C5-C7-N8-H18 171° | 0.49 |
| 4 | C1-O2-C3-O4 -72°; O2-C3-O4-C5 176°; C3-O4-C5-O6 3°; O4-C5-C7-N8 -61°; C5-C7-N8-H18 57° | 1.07 |
| 5 | C1-O2-C3-O4 -71°; O2-C3-O4-C5 -178°; C3-O4-C5-O6 -2°; O4-C5-C7-N8 131°; C5-C7-N8-H18 171° | 1.10 |

**CCOc1ccoc1C(F)F**

| conformer | shape | relative energy (kcal/mol) |
| --- | --- | --- |
| 1 | C1-C2-O3-C4 180°; C2-O3-C4-C5 1°; O7-C8-C9-F10 57° | 0.00 |
| 2 | C1-C2-O3-C4 -178°; C2-O3-C4-C5 -179°; O7-C8-C9-F10 -119° | 0.13 |
| 3 | C1-C2-O3-C4 74°; C2-O3-C4-C5 12°; O7-C8-C9-F10 59° | 0.69 |
| 4 | C1-C2-O3-C4 180°; C2-O3-C4-C5 0°; O7-C8-C9-F10 -121° | 1.35 |

**CC(C)(CC=O)[C@@]1(CN[C@@H]2CCCNC2)OCC[C@@H]1OC(F)(F)F**

| conformer | shape | relative energy (kcal/mol) |
| --- | --- | --- |
| 1 | C1-C2-C4-C5 53°; C2-C4-C5-O6 124°; C1-C2-C7-C8 72°; C2-C7-C8-N9 -177°; C7-C8-N9-C10 -133°; N9 on C10 equatorial | 0.00 |
| 2 | C1-C2-C4-C5 -66°; C2-C4-C5-O6 -117°; C1-C2-C7-C8 166°; C2-C7-C8-N9 59°; C7-C8-N9-C10 173°; N9 on C10 axial | 2.18 |
| 3 | C1-C2-C4-C5 -70°; C2-C4-C5-O6 -130°; C1-C2-C7-C8 49°; C2-C7-C8-N9 58°; C7-C8-N9-C10 174°; N9 on C10 equatorial | 2.46 |
| 4 | C1-C2-C4-C5 -158°; C2-C4-C5-O6 -124°; C1-C2-C7-C8 -168°; C2-C7-C8-N9 -61°; C7-C8-N9-C10 -162°; N9 on C10 equatorial | 5.15 |

**CC(C)(CC=O)[C@@]1(CN[C@H]2CCCNC2)OCC[C@H]1OC(F)(F)F**

| conformer | shape | relative energy (kcal/mol) |
| --- | --- | --- |
| 1 | C1-C2-C4-C5 -179°; C2-C4-C5-O6 127°; C1-C2-C7-C8 65°; C2-C7-C8-N9 119°; C7-C8-N9-C10 -167°; N9 on C10 equatorial | 0.00 |
| 2 | C1-C2-C4-C5 60°; C2-C4-C5-O6 -1°; C1-C2-C7-C8 -169°; C2-C7-C8-N9 178°; C7-C8-N9-C10 177°; N9 on C10 equatorial | 0.12 |
| 3 | C1-C2-C4-C5 178°; C2-C4-C5-O6 104°; C1-C2-C7-C8 -64°; C2-C7-C8-N9 172°; C7-C8-N9-C10 180°; N9 on C10 axial | 2.79 |
| 4 | C1-C2-C4-C5 52°; C2-C4-C5-O6 108°; C1-C2-C7-C8 -162°; C2-C7-C8-N9 -49°; C7-C8-N9-C10 -77°; N9 on C10 equatorial | 3.66 |
| 5 | C1-C2-C4-C5 -68°; C2-C4-C5-O6 100°; C1-C2-C7-C8 170°; C2-C7-C8-N9 166°; C7-C8-N9-C10 171° | 5.43 |

**CC(=O)CNc1cccc(CO)c1**

| conformer | shape | relative energy (kcal/mol) |
| --- | --- | --- |
| 1 | C1-C2-C4-N5 170°; C2-C4-N5-C6 159°; C4-N5-C6-C7 21°; C9-C10-C11-O12 50°; C10-C11-O12-H25 52° | 0.00 |
| 2 | C1-C2-C4-N5 170°; C2-C4-N5-C6 159°; C4-N5-C6-C7 20°; C9-C10-C11-O12 -145°; C10-C11-O12-H25 56° | 0.01 |
| 3 | C1-C2-C4-N5 170°; C2-C4-N5-C6 158°; C4-N5-C6-C7 -160°; C9-C10-C11-O12 159°; C10-C11-O12-H25 173° | 0.67 |
| 4 | C1-C2-C4-N5 169°; C2-C4-N5-C6 159°; C4-N5-C6-C7 21°; C9-C10-C11-O12 33°; C10-C11-O12-H25 -172° | 1.31 |
| 5 | C1-C2-C4-N5 25°; C2-C4-N5-C6 79°; C4-N5-C6-C7 -16°; C9-C10-C11-O12 170°; C10-C11-O12-H25 175° | 1.93 |